Calculated bonds broken and formed (isolated molecules, 298.15 K, bond dissociation enthalpies in kJ/mol, ±2 kJ/mol)

CSC1CCCC1[N+](=O)[O-] + ClCl (chlorine) -> Cl (hydrogen chloride) + CSC1CCCC1(Cl)[N+](=O)[O-]; broken H-C in CSC1CCCC1[N+](=O)[O-] 392.8, Cl-Cl in ClCl (chlorine) 242.0; formed H-Cl in Cl (hydrogen chloride) 431.1, C-Cl in CSC1CCCC1(Cl)[N+](=O)[O-] 306.6; ΔH 634.8 - 737.7 = -102.9 kJ/mol

FC1CCCC1F + Br (hydrogen bromide) -> FC1CCCC1Br + F (hydrogen fluoride); broken C-F in FC1CCCC1F 466.7, Br-H in Br (hydrogen bromide) 364.7; formed C-Br in FC1CCCC1Br 289.4, F-H in F (hydrogen fluoride) 570.3; ΔH 831.4 - 859.7 = -28.3 kJ/mol